Calculated deprotonation enthalpies (isolated molecules, 298.15 K, from a machine-learned potential, ±0.5 kcal/mol)

N#CC(O)C[SiH3]

ion formed	atom	deprotonation enthalpy (kcal/mol)
N#C[C-](O)C[SiH3]	C	370.8

N#CC(O)Cc1ccco1

ion formed	atom	deprotonation enthalpy (kcal/mol)
N#CC([O-])Cc1ccco1	O	351.4
N#C[C-](O)Cc1ccco1	C	371.1

N#CCC(O)CCc1ccccc1

ion formed	atom	deprotonation enthalpy (kcal/mol)
N#CCC([O-])CCc1ccccc1	O	354.9
N#C[CH-]C(O)CCc1ccccc1	C	360.7

N#Cc1ccc(C(O)CCCl)cc1

ion formed	atom	deprotonation enthalpy (kcal/mol)
N#Cc1ccc(C([O-])CCCl)cc1	O	350.7

N#Cc1ccc(C(O)Cc2ccc(F)cc2)cc1

ion formed	atom	deprotonation enthalpy (kcal/mol)
N#Cc1ccc(C([O-])Cc2ccc(F)cc2)cc1	O	351.3

N#Cc1ccc(C(O)Cc2ccncc2)cc1

ion formed	atom	deprotonation enthalpy (kcal/mol)
N#Cc1ccc(C([O-])Cc2ccncc2)cc1	O	349.3

NC(=O)C(O)C[N+](=O)[O-]

ion formed	atom	deprotonation enthalpy (kcal/mol)
NC(=O)C(O)[CH-][N+](=O)[O-]	C	337.9
[NH-]C(=O)C(O)C[N+](=O)[O-]	N	339.9
NC(=O)C([O-])C[N+](=O)[O-]	O	348.5
NC(=O)[C-](O)C[N+](=O)[O-]	C	357.5

NC(=O)CC(N)O

ion formed	atom	deprotonation enthalpy (kcal/mol)
[NH-]C(=O)CC(N)O	N	349.9
NC(=O)CC(N)[O-]	O	354.2
NC(=O)[CH-]C(N)O	C	364.4
[NH-]C(O)CC(N)=O	N	366.3

NC(=O)CC(O)F

ion formed	atom	deprotonation enthalpy (kcal/mol)
NC(=O)CC([O-])F	O	343.6
[NH-]C(=O)CC(O)F	N	346.0
NC(=O)[CH-]C(O)F	C	357.0

NC(=O)CC(O)c1ccc(F)cc1

ion formed	atom	deprotonation enthalpy (kcal/mol)
[NH-]C(=O)CC(O)c1ccc(F)cc1	N	345.4
NC(=O)CC([O-])c1ccc(F)cc1	O	347.5
NC(=O)[CH-]C(O)c1ccc(F)cc1	C	360.7

NC(O)CBr

ion formed	atom	deprotonation enthalpy (kcal/mol)
NC([O-])CBr	O	361.7